Isomers of C17H24N2O4S (computed, gas phase, 298.15 K, ±0.3 kcal/mol):

| isomer | enthalpy above the lowest of these (kcal/mol) |
| --- | --- |
| CC(=O)N[C@@H]1c2ocnc2[C@@H]1[C@H]([C@@H]1CS[C@H]2C[C@H]2C1)[C@H](O)CCO | 0.0 |
| CC(=O)N[C@@H]1c2ocnc2[C@@H]1[C@@H]([C@@H]1CS[C@@H]2C[C@@H]2C1)[C@@H](O)CCO | 0.4 |
| CC(=O)N[C@@H]1c2ocnc2[C@@H]1[C@@H]([C@H]1CS[C@H]2C[C@H]2C1)[C@@H](O)CCO | 1.8 |
| CC(=O)N[C@@H]1c2ocnc2[C@H]1[C@@H]([C@@H]1CS[C@@H]2C[C@H]2C1)[C@@H](O)CCO | 25.3 |